Reaction energies, computed (isolated molecules, 298.15 K, ±3 kJ/mol)

reaction: type | ΔH (kJ/mol) | Gibbs energy of reaction (kJ/mol) | log10 K
C#CC=Cc1cccc(CCl)c1 + C=CC=C (1,3-butadiene) -> C#CC1CC=CCC1c1cccc(CCl)c1: Diels-Alder reaction with 1,3-butadiene | -147 | -83 | 14.5
C#CCC=Cc1cccc(Br)c1 + O (water) -> C#CCCC(O)c1cccc(Br)c1: addition of water to the C=C bond | -37 | 12 | -2.2
C#CCC=Cc1cccc(C(N)=O)c1 + ClCl (chlorine) -> C#CC(Cl)C=Cc1cccc(C(N)=O)c1 + Cl (hydrogen chloride): chlorination of a saturated carbon | -108 | -105 | 18.4
C#CCC=Cc1cccc(C2CC2)c1 + ClCl (chlorine) -> C#CCC=Cc1cc(C2CC2)ccc1Cl + Cl (hydrogen chloride): chlorination of the aromatic ring | -120 | -118 | 20.6
C#CCC=Cc1cccc(C=C)c1 + Br (hydrogen bromide) -> C#CCC=Cc1cccc(CCBr)c1: addition of hydrogen bromide to the C=C bond | -64 | -19 | 3.3
C#CCC=Cc1cccc(CN)c1 + O (water) -> C#CCCC(O)c1cccc(CN)c1: addition of water to the C=C bond | -37 | 11 | -2.0